**Tautomers, calculated (gas phase, 298.15 K, machine-learned potential, ±0.02 eV)**

tautomer A: tautomer B, ΔH (A to B) (eV), ΔG (A to B) (eV)
O=CC(CO)OP(=O)(O)O: O=P(O)(O)OC(=CO)CO, 0.382, 0.360
O=CC(O)COP(=O)(O)O: O=P(O)(O)OC=C(O)CO, 0.412, 0.385
O=CC(O)COP(=O)(O)O: O=P(O)(O)OCC(O)=CO, 0.270, 0.239
O=CC(O)COP(=O)(O)O: O=C(CO)COP(=O)(O)O, -0.101, -0.122
C#CCc1ccnc(O)c1: C#CCc1cc[nH]c(=O)c1, -0.017, -0.021
C#Cc1ccnc(O)c1: C#Cc1cc[nH]c(=O)c1, 0.040, 0.034
C=C(C)c1ccnc(O)c1: C=C(C)c1cc[nH]c(=O)c1, 0.013, 0.011
CC(=O)Cc1ccnc(O)c1: C=C(O)C=C1C=CNC(O)=C1, 1.438, 1.442
CC(=O)Cc1ccnc(O)c1: CC(=O)Cc1cc[nH]c(=O)c1, 0.010, 0.005
CC(=O)Cc1ccnc(O)c1: CC(O)=Cc1cc[nH]c(=O)c1, 0.339, 0.362
CC(=O)Cc1ccnc(O)c1: CC(=O)CC1=CC=NC(=O)C1, 0.968, 0.931